# Conformers (calculated, isolated molecules, atoms numbered as in the SMILES, hydrogens last, ±0.004 eV)

## NN[C@](O)(O[C@@H]1C[C@H](S(N)(=O)=O)S1)c1cnc(Cl)[nH]1

conformer	shape	energy above the lowest (eV)
1	H20-N1-N2-C3 78°; N1-N2-C3-O4 54°; N2-C3-O4-H23 -33°; N2-C3-O5-C6 158°; C3-O5-C6-C7 -92°	0.000
2	H20-N1-N2-C3 -107°; N1-N2-C3-O4 47°; N2-C3-O4-H23 -47°; N2-C3-O5-C6 170°; C3-O5-C6-C7 -95°	0.114
3	H20-N1-N2-C3 93°; N1-N2-C3-O4 167°; N2-C3-O4-H23 70°; N2-C3-O5-C6 71°; C3-O5-C6-C7 -84°; hydrogen bond N1-H···O11 2.26 Å	0.202
4	H20-N1-N2-C3 85°; N1-N2-C3-O4 55°; N2-C3-O4-H23 -41°; N2-C3-O5-C6 166°; C3-O5-C6-C7 25°	0.206
5	H20-N1-N2-C3 -39°; N1-N2-C3-O4 -72°; N2-C3-O4-H23 -28°; N2-C3-O5-C6 67°; C3-O5-C6-C7 -86°; hydrogen bond N2-H···O12 2.26 Å; hydrogen bond N10-H···O5 2.16 Å	0.330

## NC(=O)[C@H]1CNc2nn[nH]c21

conformer	shape	energy above the lowest (eV)
1	H12-N1-C2-O3 8°; N1-C2-C4-C5 -33°	0.000
2	H12-N1-C2-O3 179°; N1-C2-C4-C5 -91°	0.087
3	H12-N1-C2-O3 -178°; N1-C2-C4-C5 41°	0.088
4	H12-N1-C2-O3 9°; N1-C2-C4-C5 164°	0.131
5	H12-N1-C2-O3 161°; N1-C2-C4-C5 170°	0.198

## C=C[C@H](C#CC)N/C=C/N

conformer	shape	energy above the lowest (eV)
1	C1-C2-C3-C4 1°; C2-C3-N7-C8 -170°; C3-N7-C8-C9 10°; C8-C9-N10-H21 11°	0.000
2	C1-C2-C3-C4 1°; C2-C3-N7-C8 -170°; C3-N7-C8-C9 -125°; C8-C9-N10-H21 -137°	0.002
3	C1-C2-C3-C4 2°; C2-C3-N7-C8 -170°; C3-N7-C8-C9 7°; C8-C9-N10-H21 -135°	0.015
4	C1-C2-C3-C4 -2°; C2-C3-N7-C8 69°; C3-N7-C8-C9 124°; C8-C9-N10-H21 -135°	0.035
5	C1-C2-C3-C4 -14°; C2-C3-N7-C8 71°; C3-N7-C8-C9 -10°; C8-C9-N10-H21 -14°	0.077

## COC(S)(CCN)OC

conformer	shape	energy above the lowest (eV)
1	C1-O2-C3-S4 65°; O2-C3-S4-H13 36°; O2-C3-C5-C6 -67°; C3-C5-C6-N7 67°; C5-C6-N7-H18 -69°	0.000
2	C1-O2-C3-S4 177°; O2-C3-S4-H13 26°; O2-C3-C5-C6 174°; C3-C5-C6-N7 80°; C5-C6-N7-H18 -178°; hydrogen bond N7-H···O8 2.22 Å	0.026
3	C1-O2-C3-S4 -64°; O2-C3-S4-H13 -81°; O2-C3-C5-C6 49°; C3-C5-C6-N7 76°; C5-C6-N7-H18 71°	0.028
4	C1-O2-C3-S4 -60°; O2-C3-S4-H13 96°; O2-C3-C5-C6 -170°; C3-C5-C6-N7 178°; C5-C6-N7-H18 -57°	0.040
5	C1-O2-C3-S4 -61°; O2-C3-S4-H13 -52°; O2-C3-C5-C6 62°; C3-C5-C6-N7 -72°; C5-C6-N7-H18 49°; hydrogen bond N7-H···O2 2.25 Å	0.048

## CC(=O)N/C=C\c1cccc(C=O)c1

conformer	shape	energy above the lowest (eV)
1	C1-C2-N4-C5 -175°; C2-N4-C5-C6 180°; C5-C6-C7-C8 -146°; C10-C11-C12-O13 176°	0.000
2	C1-C2-N4-C5 173°; C2-N4-C5-C6 -179°; C5-C6-C7-C8 -42°; C10-C11-C12-O13 1°	0.032
3	C1-C2-N4-C5 -3°; C2-N4-C5-C6 179°; C5-C6-C7-C8 -39°; C10-C11-C12-O13 -180°	0.100
4	C1-C2-N4-C5 4°; C2-N4-C5-C6 -179°; C5-C6-C7-C8 -143°; C10-C11-C12-O13 0°	0.104
5	C1-C2-N4-C5 173°; C2-N4-C5-C6 47°; C5-C6-C7-C8 -157°; C10-C11-C12-O13 179°	0.243

## C=C[C@]1(C)CNCN[C@H]1C#N

conformer	shape	energy above the lowest (eV)
1	C1-C2-C3-C4 5°; C2 on C3 axial; C4 on C3 equatorial; C10 on C9 axial	0.000
2	C1-C2-C3-C4 -127°; C2 on C3 axial; C4 on C3 equatorial; C10 on C9 axial	0.006
3	C1-C2-C3-C4 -1°; C2 on C3 equatorial; C4 on C3 axial; C10 on C9 equatorial	0.016
4	C1-C2-C3-C4 -3°; C2 on C3 equatorial; C4 on C3 axial; C10 on C9 equatorial	0.039
5	C1-C2-C3-C4 119°; C2 on C3 equatorial; C4 on C3 axial; C10 on C9 equatorial	0.047